Geometry, calculated (isolated molecules, Å, at the energy minimum)

25
C7H13F2NO2
H -2.3216 -0.0160 2.6246
H 0.8885 0.5462 -4.2572
H 1.4380 -1.0102 -3.6574
H 0.7081 2.2003 1.1730
C 0.2865 -0.4502 0.5873
C -0.1108 -0.1085 -2.5068
O -1.2730 -0.2917 -2.2537
C 1.0448 1.9035 0.1825
F 0.9459 2.9655 -0.6558
H -2.2120 0.3028 0.8931
H -0.1498 -1.3169 0.0709
H -0.4125 -0.7721 3.8325
H -0.7952 1.0910 -0.4762
H -0.1423 -0.8877 -4.4781
C 0.2299 0.7480 -0.3475
O 0.7724 0.4011 -1.6209
H -0.0783 -2.0855 2.6896
C 0.0970 -1.0205 2.9033
F 2.3596 1.5717 0.2565
C 0.5578 -0.3920 -3.8161
H 1.1650 -0.8653 3.0426
C -1.8326 -0.3190 1.7009
H -2.1071 -1.3614 1.4832
H 1.3338 -0.6742 0.7898
N -0.3922 -0.1588 1.8400

Structure: CC(=O)O[C@@H](CN(C)C)C(F)F

29
C9H17NO2
H -1.0547 4.1926 -0.4483
H 1.7490 0.3984 1.8374
C 1.4871 -0.7066 -0.1330
C 2.6973 -1.6515 -0.3023
H 1.6834 0.2366 -0.6455
H -0.1478 3.2293 -1.6485
H 2.3979 -2.6886 -0.1432
H -2.4594 -1.0843 -1.3519
O -0.8328 0.9595 -0.7654
C 1.8676 -0.5719 1.3600
H 3.8060 -1.7073 1.6757
H -4.3246 -0.2322 -0.0995
C -0.9910 -0.2692 -0.0335
C 0.1058 -1.2106 -0.4870
H 0.0201 -1.3660 -1.5659
H -0.8794 -0.0414 1.0275
H -0.0572 -2.1789 -0.0050
C -1.0372 3.2751 -1.0253
H -3.3183 0.4832 0.9683
H 3.2767 -1.5849 -1.2207
H 1.3503 -1.3270 1.9553
H -2.4655 -1.7528 0.2827
H 3.9366 -0.1959 0.7599
N -3.4032 0.1665 0.0108
O -1.3231 2.1593 1.0828
C -1.0888 2.0994 -0.0980
C -2.3786 -0.8241 -0.2948
H -1.9068 3.2357 -1.6794
C 3.2906 -1.0424 0.9869

Structure: CC(=O)O[C@@H](CN)CC1CCC1

28
C10H12N2O4
H 0.9361 2.4569 0.2193
H -0.4297 -2.5335 2.9016
N -2.8953 -1.5856 3.1332
H 2.0062 -0.3235 -0.4213
H 0.4519 0.8509 -4.1807
H -1.1109 0.2885 -3.6036
C 1.7536 1.7350 0.1843
O -3.9810 -1.0249 3.1079
N 2.8415 2.3002 -0.5904
C -0.6062 -1.6952 2.2467
H -3.1233 0.4319 1.4292
C 0.5260 -0.3958 -2.4476
C -1.1453 0.4607 0.5604
O 0.6982 0.6872 -1.6539
H -0.0350 -0.8477 -4.4421
C -0.0741 -0.0037 -3.7632
C -1.8478 -1.0804 2.2367
C 1.2042 0.4101 -0.3351
H -1.3524 1.2905 -0.1011
O 0.8135 -1.5131 -2.1100
H 1.3434 -1.6935 1.3631
H 3.6450 1.6859 -0.5824
H 2.0880 1.5828 1.2107
C 0.1161 -0.1355 0.5480
C 0.3744 -1.2139 1.3903
C -2.1401 -0.0104 1.4048
H 2.5601 2.4113 -1.5551
O -2.6172 -2.5350 3.8505

Structure: CC(=O)O[C@@H](CN)c1ccc([N+](=O)[O-])cc1

19
C4H9BO5
H -0.3763 3.8578 -0.3913
H 1.0149 -0.3380 -1.3026
B -0.5971 -1.7616 -0.7170
O -1.9443 -1.6249 -0.6498
H 1.9967 -1.6415 0.4189
H -1.7639 2.7346 -0.3184
C 0.1693 1.8096 -0.3365
O 0.4806 -1.3037 1.8070
O 1.3005 1.9406 -0.7261
C 0.3928 -0.5531 -0.4326
H 1.0409 -1.5373 2.5479
O -0.0410 -2.9497 -1.0676
C 1.3029 -0.8581 0.7344
H -2.1824 -0.7397 -0.3643
H 1.8721 0.0296 1.0150
H -0.7838 3.0189 1.1156
H -0.7039 -3.6292 -1.2071
O -0.4239 0.6125 -0.1556
C -0.7540 2.9331 0.0302

Structure: CC(=O)O[C@@H](CO)B(O)O

18
C5H9FO3
C -0.7623 0.4582 -0.2172
O 0.4410 -0.3133 -0.0452
C -1.6424 0.3642 1.0044
H 3.3546 -0.1782 1.4303
H -2.5130 1.0084 0.8789
O -0.6096 0.1062 -2.6052
C -1.4190 -0.0921 -1.4646
H 2.3109 -1.6057 1.2083
H -0.4891 1.5031 -0.3666
H -2.3486 0.4455 -1.6435
H -1.6535 -1.1475 -1.3184
H 3.0124 -0.8151 -0.1957
F -2.0930 -0.9360 1.1758
H -1.0967 0.6557 1.8980
O 1.2969 1.3330 1.2263
H 0.1963 -0.3975 -2.4721
C 1.4089 0.2533 0.7075
C 2.6063 -0.6422 0.7988

Structure: CC(=O)O[C@@H](CO)CF

23
C6H12O4S
H -3.5986 1.3916 1.0220
H 0.4009 0.4208 -1.4555
H 2.4365 -1.6159 -2.0698
C 0.7627 0.2820 2.0100
O -1.3276 2.1713 -0.9750
C 0.8825 0.0778 -0.5402
C 0.2874 0.8042 0.6561
H -3.8578 1.8673 -0.6774
H 0.5336 1.8598 0.5455
O 1.6907 -2.1866 0.5699
H 2.3420 -0.7306 1.6534
C -3.3144 1.2074 -0.0116
H 1.5037 -3.1357 -2.1305
H -3.5509 0.1694 -0.2375
H 0.2556 -0.6624 2.2205
C 1.4409 -2.0544 -2.0427
S 0.7017 -1.7159 -0.4457
H 0.8074 -1.6509 -2.8303
O -1.1435 0.6646 0.6857
C -1.8420 1.4281 -0.1792
H 1.9542 0.2748 -0.5922
O 2.1599 0.1359 2.0457
H 0.4751 0.9972 2.7786

Structure: CC(=O)O[C@@H](CO)C[S@@](C)=O